**Conformers, computed (isolated molecules, atoms numbered as in the SMILES, hydrogens last, from a machine-learned potential, ±0.1 kcal/mol)**

**CC[C@H]1C[C@@H]([N+](=O)[O-])[C@H]2CO[C@@H](Cl)C[C@H]2O1**

| conformer | shape | ΔE (kcal/mol) |
| --- | --- | --- |
| 1 | C1-C2-C3-C4 178°; C4-C5-N6-O7 -166°; C2 on C3 equatorial; N6 on C5 equatorial; C10 on C9 axial; C14 on C15 equatorial; C5 on C9 equatorial; Cl13 on C12 axial; O16 on C15 axial | 0.00 |
| 2 | C1-C2-C3-C4 -62°; C4-C5-N6-O7 -165°; C2 on C3 equatorial; N6 on C5 equatorial; C10 on C9 axial; C14 on C15 equatorial; C5 on C9 equatorial; Cl13 on C12 axial; O16 on C15 axial | 0.34 |
| 3 | C1-C2-C3-C4 64°; C4-C5-N6-O7 -165°; C2 on C3 equatorial; N6 on C5 equatorial; C10 on C9 axial; C14 on C15 equatorial; C5 on C9 equatorial; Cl13 on C12 axial; O16 on C15 axial | 0.61 |
| 4 | C1-C2-C3-C4 178°; C4-C5-N6-O7 18° | 7.44 |
| 5 | C1-C2-C3-C4 65°; C4-C5-N6-O7 -164° | 7.95 |

**CCOC[Si](C)(C)c1ccccc1CN**

| conformer | shape | ΔE (kcal/mol) |
| --- | --- | --- |
| 1 | C1-C2-O3-C4 -180°; C2-O3-C4-Si5 178°; O3-C4-Si5-C6 174°; C4-Si5-C8-C9 -81°; C12-C13-C14-N15 101°; hydrogen bond N15-H···O3 2.11 Å | 0.00 |
| 2 | C1-C2-O3-C4 -179°; C2-O3-C4-Si5 -178°; O3-C4-Si5-C6 62°; C4-Si5-C8-C9 -109°; C12-C13-C14-N15 -85° | 0.67 |
| 3 | C1-C2-O3-C4 179°; C2-O3-C4-Si5 -177°; O3-C4-Si5-C6 179°; C4-Si5-C8-C9 -110°; C12-C13-C14-N15 54° | 0.90 |
| 4 | C1-C2-O3-C4 -178°; C2-O3-C4-Si5 -176°; O3-C4-Si5-C6 -51°; C4-Si5-C8-C9 -89°; C12-C13-C14-N15 119° | 0.93 |
| 5 | C1-C2-O3-C4 74°; C2-O3-C4-Si5 171°; O3-C4-Si5-C6 -66°; C4-Si5-C8-C9 -148°; C12-C13-C14-N15 -117° | 1.55 |

**CC(=O)C/C=C/[C@H](C=O)C(N)=O**

| conformer | shape | ΔE (kcal/mol) |
| --- | --- | --- |
| 1 | C1-C2-C4-C5 167°; C2-C4-C5-C6 93°; C5-C6-C7-C8 -151°; C6-C7-C8-O9 8°; C6-C7-C10-N11 -10°; hydrogen bond N11-H···O3 2.13 Å | 0.00 |
| 2 | C1-C2-C4-C5 171°; C2-C4-C5-C6 -129°; C5-C6-C7-C8 -117°; C6-C7-C8-O9 -93°; C6-C7-C10-N11 82°; hydrogen bond N11-H···O9 2.01 Å | 3.03 |
| 3 | C1-C2-C4-C5 175°; C2-C4-C5-C6 -122°; C5-C6-C7-C8 -91°; C6-C7-C8-O9 -178°; C6-C7-C10-N11 -180°; hydrogen bond N11-H···O9 2.09 Å | 3.15 |
| 4 | C1-C2-C4-C5 -170°; C2-C4-C5-C6 126°; C5-C6-C7-C8 20°; C6-C7-C8-O9 -112°; C6-C7-C10-N11 105°; hydrogen bond N11-H···O9 1.97 Å | 3.21 |

**CC(=O)C/C=C\[C@H](C=O)C(N)=O**

| conformer | shape | ΔE (kcal/mol) |
| --- | --- | --- |
| 1 | C1-C2-C4-C5 -154°; C2-C4-C5-C6 -79°; C5-C6-C7-C8 -109°; C6-C7-C8-O9 106°; C6-C7-C10-N11 -82°; hydrogen bond N11-H···O3 2.02 Å | 0.00 |
| 2 | C1-C2-C4-C5 -113°; C2-C4-C5-C6 -87°; C5-C6-C7-C8 -115°; C6-C7-C8-O9 106°; C6-C7-C10-N11 -93°; hydrogen bond N11-H···O3 2.02 Å | 0.44 |
| 3 | C1-C2-C4-C5 -162°; C2-C4-C5-C6 -110°; C5-C6-C7-C8 -158°; C6-C7-C8-O9 9°; C6-C7-C10-N11 -2°; hydrogen bond N11-H···O3 2.21 Å | 0.52 |
| 4 | C1-C2-C4-C5 -89°; C2-C4-C5-C6 -92°; C5-C6-C7-C8 -125°; C6-C7-C8-O9 14°; C6-C7-C10-N11 -88°; hydrogen bond N11-H···O3 1.98 Å | 0.65 |
| 5 | C1-C2-C4-C5 -47°; C2-C4-C5-C6 -67°; C5-C6-C7-C8 -112°; C6-C7-C8-O9 -109°; C6-C7-C10-N11 107°; hydrogen bond N11-H···O9 1.95 Å | 3.14 |